Proton affinities, computed (isolated molecules, 298.15 K, ±1.8 kJ/mol):

C=NC(=O)CC=O

| ion formed | atom | proton affinity (kJ/mol) |
| --- | --- | --- |
| C=[NH+]C(=O)CC=O | N | 874.9 |
| C=NC(=[OH+])CC=O | O | 851.3 |

C=NC(=O)CCC

| ion formed | atom | proton affinity (kJ/mol) |
| --- | --- | --- |
| C=[NH+]C(=O)CCC | N | 875.0 |
| C=NC(=[OH+])CCC | O | 847.9 |

C=NC(=O)CCC#N

| ion formed | atom | proton affinity (kJ/mol) |
| --- | --- | --- |
| C=[NH+]C(=O)CCC#N | N | 858.7 |
| C=NC(=[OH+])CCC#N | O | 829.8 |
| C=NC(=O)CCC#[NH+] | N | 814.6 |

C=NC(=O)CCCl

| ion formed | atom | proton affinity (kJ/mol) |
| --- | --- | --- |
| C=[NH+]C(=O)CCCl | N | 868.2 |
| C=NC(=[OH+])CCCl | O | 838.2 |

C=NC(=O)CCOC

| ion formed | atom | proton affinity (kJ/mol) |
| --- | --- | --- |
| C=[NH+]C(=O)CCOC | N | 908.9 |
| C=NC(=[OH+])CCOC | O | 891.2 |

C=NC(=O)CCl

| ion formed | atom | proton affinity (kJ/mol) |
| --- | --- | --- |
| C=[NH+]C(=O)CCl | N | 849.0 |
| C=NC(=[OH+])CCl | O | 819.2 |